Reaction thermochemistry (calculated, gas phase, 298.15 K, ±0.8 kcal/mol)

| reaction | ΔH (kcal/mol) |
| --- | --- |
| CC(=O)ON1CCOC(c2ccccc2)C1 + C = CC + O=CON1CCOC(c2ccccc2)C1 | 10.6 |
| CC(=O)ON1CCOC(c2ccccc2)C1 + ClCl = CC(=O)ON1CCOC(Cl)(c2ccccc2)C1 + Cl | -31.0 |
| CC(=O)ON1CCOC(c2ccccc2)C1 + ClCl = CC(=O)ON1CCOC(c2cccc(Cl)c2)C1 + Cl | -29.6 |
| CC(=O)ON1CCOC(c2ccccc2)C1 + ClCl = CC(=O)ON1CCOC(c2ccccc2)C1Cl + Cl | -30.9 |
| CC(C)(C)C1CN(Br)CCO1 + ClCl = CC(C)(C)C1CN(Br)CC(Cl)O1 + Cl | -33.3 |
| CC(C)(C)C1CN(Br)CCO1 + C = CC(C)C + CC1CN(Br)CCO1 | 1.9 |
| CC(C)(C)C1CN(Br)CCO1 + ClCl = CC(C)(C)C1(Cl)CN(Br)CCO1 + Cl | -29.9 |
| CC(C)(C)C1CN(C(C)(C)C)CCO1 + ClCl = CC(C)(C)C1CN(C(C)(C)C)C(Cl)CO1 + Cl | -35.6 |
| CC(C)(C)C1CN(C(C)(C)C)CCO1 + C = CC(C)C + CC1CN(C(C)(C)C)CCO1 | 3.4 |
| CC(C)(C)C1CN(C(C)(C)C)CCO1 + ClCl = CC(C)(C)N1CCOC(Cl)(C(C)(C)C)C1 + Cl | -32.9 |